**Computed bond strengths (isolated molecules, 298.15 K, some bonds left out, ±0.5 kcal/mol)**

Cc1ccc(-c2ccc(N(C)C)cc2)cc1:

| bond | radicals formed | bond dissociation enthalpy (kcal/mol) |
| --- | --- | --- |
| C-C | [CH3] (methyl radical) + CN(C)c1ccc(-c2cc[c]cc2)cc1 | 103.3 |
| C-C | Cc1cc[c]cc1 + CN(C)c1cc[c]cc1 | 119.5 |
| C-N | Cc1ccc(-c2cc[c]cc2)cc1 + C[N]C | 94.7 |
| C-N | C[N]c1ccc(-c2ccc(C)cc2)cc1 + [CH3] (methyl radical) | 68.6 |
| C-H | [CH2]c1ccc(-c2ccc(N(C)C)cc2)cc1 + [H] (hydrogen atom) | 88.5 |
| C-H | Cc1[c]cc(-c2ccc(N(C)C)cc2)cc1 + [H] (hydrogen atom) | 112.2 |
| C-H | Cc1c[c]c(-c2ccc(N(C)C)cc2)cc1 + [H] (hydrogen atom) | 112.1 |
| C-H | Cc1ccc(-c2[c]cc(N(C)C)cc2)cc1 + [H] (hydrogen atom) | 111.9 |
| C-H | Cc1ccc(-c2c[c]c(N(C)C)cc2)cc1 + [H] (hydrogen atom) | 111.1 |
| C-H | [CH2]N(C)c1ccc(-c2ccc(C)cc2)cc1 + [H] (hydrogen atom) | 89.9 |

COS(=O)(=O)OCC(C)C:

| bond | radicals formed | bond dissociation enthalpy (kcal/mol) |
| --- | --- | --- |
| C-O | [CH3] (methyl radical) + CC(C)COS([O])(=O)=O | 87.6 |
| O-S | C[O] (methoxy radical) + CC(C)CO[S](=O)=O | 84.9 |
| O-S | CO[S](=O)=O + CC(C)C[O] | 85.6 |
| C-O | COS([O])(=O)=O + [CH2]C(C)C | 91.0 |
| C-C | [CH2]OS(=O)(=O)OC + C[CH]C (isopropyl radical) | 91.2 |
| C-C | C[CH]COS(=O)(=O)OC + [CH3] (methyl radical) | 89.6 |
| C-H | [CH2]OS(=O)(=O)OCC(C)C + [H] (hydrogen atom) | 101.2 |
| C-H | COS(=O)(=O)O[CH]C(C)C + [H] (hydrogen atom) | 100.6 |
| C-H | COS(=O)(=O)OC[C](C)C + [H] (hydrogen atom) | 98.3 |
| C-H | [CH2]C(C)COS(=O)(=O)OC + [H] (hydrogen atom) | 102.1 |

CSCON=O:

| bond | radicals formed | bond dissociation enthalpy (kcal/mol) |
| --- | --- | --- |
| C-S | [CH3] (methyl radical) + O=NOC[S] | 74.7 |
| C-S | C[S] + [CH2]ON=O | 70.8 |
| C-O | [CH2]SC + [O]N=O | 51.9 |
| N-O | CSC[O] + [N]=O | 39.1 |
| C-H | [CH2]SCON=O + [H] (hydrogen atom) | 94.9 |

CN(C)C1CCCC(CN)O1:

| bond | radicals formed | bond dissociation enthalpy (kcal/mol) |
| --- | --- | --- |
| C-N | [CH3] (methyl radical) + C[N]C1CCCC(CN)O1 | 79.9 |
| C-N | C[N]C + NCC1CCC[CH]O1 | 81.3 |
| C-C | CN(C)C1CCC[CH]O1 + [CH2]N | 81.7 |
| C-N | [CH2]C1CCCC(N(C)C)O1 + [NH2] (amino radical) | 87.6 |
| C-H | [CH2]N(C)C1CCCC(CN)O1 + [H] (hydrogen atom) | 93.5 |
| C-H | CN(C)[C]1CCCC(CN)O1 + [H] (hydrogen atom) | 94.7 |
| C-H | CN(C)C1[CH]CCC(CN)O1 + [H] (hydrogen atom) | 99.7 |
| C-H | CN(C)C1C[CH]CC(CN)O1 + [H] (hydrogen atom) | 99.0 |
| C-H | CN(C)C1CC[CH]C(CN)O1 + [H] (hydrogen atom) | 100.6 |
| C-H | CN(C)C1CCC[C](CN)O1 + [H] (hydrogen atom) | 95.4 |
| C-H | CN(C)C1CCCC([CH]N)O1 + [H] (hydrogen atom) | 92.2 |
| N-H | CN(C)C1CCCC(C[NH])O1 + [H] (hydrogen atom) | 100.4 |